Conformers of FC(F)(F)O[C@@H]1CC[C@@H](C2CC2)C1 (computed, isolated molecules, atoms numbered as in the SMILES, hydrogens last, ±0.1 kcal/mol):

conformer  shape                                                      energy above the lowest (kcal/mol)
1          F1-C2-O5-C6 -64°; C2-O5-C6-C7 -92°; C8-C9-C10-C11 -157°    0.00
2          F1-C2-O5-C6 -177°; C2-O5-C6-C7 -149°; C8-C9-C10-C11 -158°  0.27
3          F1-C2-O5-C6 56°; C2-O5-C6-C7 -95°; C8-C9-C10-C11 -83°      0.71
4          F1-C2-O5-C6 -57°; C2-O5-C6-C7 -150°; C8-C9-C10-C11 -36°    0.90
5          F1-C2-O5-C6 51°; C2-O5-C6-C7 -173°; C8-C9-C10-C11 -86°     1.26